Enthalpies of isomers (computed, isolated molecules, 298.15 K, machine-learned potential, ±0.01 eV):

C7H14Si:

isomer: enthalpy above the lowest of these (eV)
[SiH3][C@@H]1CC[C@@H]1C1CC1: 0.026
[SiH3][C@@H]1CC[C@H]1C1CC1: 0.000

C10H18ClN3O4S:

C[C@@]1(C(=O)[C@@H](NO)S[C@@H]2CN[C@H](O)C[C@H]2N)O[C@@H]1Cl: 0.221
C[C@@]1(C(=O)[C@@H](NO)S[C@@H]2CN[C@H](O)C[C@H]2N)O[C@H]1Cl: 0.218
C[C@@]1(C(=O)[C@@H](NO)S[C@H]2CN[C@@H](O)C[C@@H]2N)O[C@@H]1Cl: 0.066
C[C@@]1(C(=O)[C@@H](NO)S[C@H]2CN[C@H](O)C[C@@H]2N)O[C@H]1Cl: 0.000

C9H14O:

C[C@@H]1C=CCC[C@@H]1[C@H]1CO1: 0.052
C[C@@H]1C=CCC[C@@H]1[C@@H]1CO1: 0.052
C[C@@H]1C=CCC[C@H]1[C@@H]1CO1: 0.009
C[C@@H]1C=CCC[C@H]1[C@H]1CO1: 0.000

C12H26N3OP:

CP(C)[C@@]1(NN)CCC[C@@H]2NCCCC[C@@H]2O1: 0.233
CP(C)[C@@]1(NN)CCC[C@H]2NCCCC[C@H]2O1: 0.139
CP(C)[C@@]1(NN)CCC[C@@H]2NCCCC[C@H]2O1: 0.038
CP(C)[C@@]1(NN)CCC[C@H]2NCCCC[C@@H]2O1: 0.000